Calculated conformers of CC[Si](C)(C)Cc1cccc(P(C)C)c1NN (gas phase, atoms numbered as in the SMILES, hydrogens last, machine-learned potential, ±0.004 eV):

conformer	shape	ΔE (eV)
1	C1-C2-Si3-C4 -51°; C2-Si3-C6-C7 70°; Si3-C6-C7-C8 88°; C10-C11-P12-C13 -57°; C11-C15-N16-N17 113°	0.000
2	C1-C2-Si3-C4 -60°; C2-Si3-C6-C7 -166°; Si3-C6-C7-C8 -73°; C10-C11-P12-C13 106°; C11-C15-N16-N17 106°	0.027
3	C1-C2-Si3-C4 -49°; C2-Si3-C6-C7 66°; Si3-C6-C7-C8 85°; C10-C11-P12-C13 1°; C11-C15-N16-N17 99°	0.035
4	C1-C2-Si3-C4 60°; C2-Si3-C6-C7 72°; Si3-C6-C7-C8 -85°; C10-C11-P12-C13 48°; C11-C15-N16-N17 -102°	0.040
5	C1-C2-Si3-C4 70°; C2-Si3-C6-C7 51°; Si3-C6-C7-C8 71°; C10-C11-P12-C13 -16°; C11-C15-N16-N17 -114°	0.081